Electron affinities of radicals (calculated, isolated molecules, 298.15 K, from a machine-learned potential, ±2 kJ/mol):

radical	anion	electron affinity (kJ/mol)
[NH]CN1CCN(C=O)CC1	[NH-]CN1CCN(C=O)CC1	132
[NH]CN1CCN(F)CC1	[NH-]CN1CCN(F)CC1	129
[NH]CN1CCN(S)CC1	[NH-]CN1CCN(S)CC1	121
NCN1CCN([S])CC1	NCN1CCN([S-])CC1	140